# Calculated conformers (isolated molecules, atoms numbered as in the SMILES, hydrogens last, ±0.1 kcal/mol)

## CC(C)(C)[C@@H]1C(=O)NC(=O)[C@H]1c1ccccc1

conformer  shape                                   ΔE (kcal/mol)
1          C1-C2-C5-C6 176°; C9-C11-C12-C13 67°    0.00
2          C1-C2-C5-C6 174°; C9-C11-C12-C13 -122°  0.00

## CC(=O)CCC(=N)CO

conformer  shape                                                                                                                        ΔE (kcal/mol)
1          C1-C2-C4-C5 -179°; C2-C4-C5-C6 63°; C4-C5-C6-N7 48°; C5-C6-C8-O9 39°; C6-C8-O9-H20 41°; hydrogen bond O9-H···O3 1.98 Å       0.00
2          C1-C2-C4-C5 -150°; C2-C4-C5-C6 67°; C4-C5-C6-N7 4°; C5-C6-C8-O9 177°; C6-C8-O9-H20 -79°; hydrogen bond N7-H···O9 2.25 Å      0.23
3          C1-C2-C4-C5 -173°; C2-C4-C5-C6 64°; C4-C5-C6-N7 41°; C5-C6-C8-O9 178°; C6-C8-O9-H20 -81°; hydrogen bond N7-H···O9 2.25 Å     0.29
4          C1-C2-C4-C5 -179°; C2-C4-C5-C6 -179°; C4-C5-C6-N7 -91°; C5-C6-C8-O9 -174°; C6-C8-O9-H20 -5°; hydrogen bond O9-H···N7 1.99 Å  1.13
5          C1-C2-C4-C5 180°; C2-C4-C5-C6 180°; C4-C5-C6-N7 -1°; C5-C6-C8-O9 180°; C6-C8-O9-H20 -179°; hydrogen bond N7-H···O9 2.14 Å    1.88